## Geometry (calculated, gas phase, Å, at the energy minimum)

21
C5H12N2SSi
C 0.01 -0.95 0.75
C -0.14 0.48 -1.24
H -1.44 -2.17 1.98
H -0.44 1.13 -4.47
H 0.18 -1.81 0.10
H -1.20 -0.49 2.50
N -0.78 1.53 -1.84
H -1.57 1.93 -1.36
H -1.28 0.67 0.42
N -0.59 0.10 -0.03
C -0.72 -1.36 2.04
H 1.28 0.36 1.93
H 1.11 2.65 -3.37
H 2.23 -0.92 1.15
H 0.98 -2.63 2.53
S 1.13 -0.26 -2.03
C 1.27 -0.67 1.59
H 0.80 -1.33 3.71
H -1.21 3.23 -3.61
C 0.66 -1.60 2.67
Si -0.26 2.12 -3.40

Structure: [SiH3]NC(=S)NC1CCC1

13
C3H4N4O2
N -0.70 -0.68 1.26
O -0.54 -1.75 -2.48
C 0.11 -0.66 -2.12
C 0.06 0.45 1.24
H 0.42 2.13 2.30
H -0.97 -2.13 -1.68
C 0.52 0.67 -0.04
H -0.35 0.91 3.14
N -0.01 -0.37 -0.74
N -0.74 -1.17 0.06
O 0.74 0.05 -2.85
N 0.32 1.14 2.41
H 1.14 1.41 -0.50

Structure: Nc1cn(C(=O)O)nn1